# Bond strengths of CSC1CCCC1CN, computed (isolated molecules, 298.15 K, machine-learned potential, ±0.5 kcal/mol)

| bond | radicals formed | bond dissociation enthalpy (kcal/mol) |
| --- | --- | --- |
| C-S | [CH3] + NCC1CCCC1[S] | 72.7 |
| C-S | C[S] + NCC1[CH]CCC1 | 70.7 |
| C-C | CSC1[CH]CCC1 + [CH2]N | 79.2 |
| C-N | [CH2]C1CCCC1SC + [NH2] | 86.2 |
| C-H | [CH2]SC1CCCC1CN + [H] | 93.3 |
| C-H | CS[C]1CCCC1CN + [H] | 89.9 |
| C-H | CSC1[CH]CCC1CN + [H] | 95.5 |
| C-H | CSC1C[CH]CC1CN + [H] | 96.4 |
| C-H | CSC1CC[CH]C1CN + [H] | 96.9 |
| C-H | CSC1CCC[C]1CN + [H] | 93.6 |
| C-H | CSC1CCCC1[CH]N + [H] | 91.2 |
| N-H | CSC1CCCC1C[NH] + [H] | 98.8 |